Enthalpies of isomers, calculated (isolated molecules, 298.15 K)

C11H10N2O5 (±0.03 eV)

| isomer | enthalpy above the lowest of these (eV) |
| --- | --- |
| COc1ccc([C@H]2C(=O)NC(=O)[C@@H]2[N+](=O)[O-])cc1 | 0.579 |
| O=C1NC(=O)[C@H](c2ccc([N+](=O)[O-])cc2)[C@H]1CO | 0.000 |

C16H26N2OS (±0.013 eV)

| isomer | enthalpy above the lowest of these (eV) |
| --- | --- |
| C[C@H]1CCC[C@H](/C=N/O)CC[C@@H]1CCCc1ccns1 | 0.122 |
| C[C@H]1CCC[C@H](/C=N\O)CC[C@H]1CCCc1ccns1 | 0.060 |
| C[C@H]1CCC[C@H](/C=N/O)CC[C@H]1CCCc1ccns1 | 0.025 |
| C[C@H]1CCC[C@@H](/C=N/O)CC[C@H]1CCCc1ccns1 | 0.000 |

C9H13NO2 (±0.02 eV)

| isomer | enthalpy above the lowest of these (eV) |
| --- | --- |
| CC#C/C=C\N(C)CC(=O)OC | 0.690 |
| C=CC[C@H](/C=C/C(N)=O)OC=C | 0.000 |